Calculated conformers (isolated molecules, atoms numbered as in the SMILES, hydrogens last, ±0.4 kJ/mol)

C=C[C@H]1CCC[C@]2(C(=O)c3ncc4nnoc4n3)SC[C@@H](C)[C@@H]12

| conformer | shape | relative energy (kJ/mol) |
| --- | --- | --- |
| 1 | C1-C2-C3-C4 120°; C6-C7-C8-O9 84°; C7-C8-C10-N11 55°; C2 on C3 axial; C8 on C7 axial; S19 on C7 equatorial; C21 on C23 equatorial | 0.0 |
| 2 | C1-C2-C3-C4 120°; C6-C7-C8-O9 87°; C7-C8-C10-N11 -126°; C2 on C3 axial; C8 on C7 axial; S19 on C7 equatorial; C21 on C23 equatorial | 0.3 |
| 3 | C1-C2-C3-C4 112°; C6-C7-C8-O9 152°; C7-C8-C10-N11 -55°; C2 on C3 axial; C8 on C7 axial; S19 on C7 equatorial; C21 on C23 equatorial | 1.8 |
| 4 | C1-C2-C3-C4 10°; C6-C7-C8-O9 152°; C7-C8-C10-N11 -45°; C2 on C3 axial; C8 on C7 axial; S19 on C7 equatorial; C21 on C23 equatorial | 3.8 |

C=C[C@H]1CCC[C@@]2(C(=O)c3ncc4nnoc4n3)SC[C@H](C)[C@@H]12

| conformer | shape | relative energy (kJ/mol) |
| --- | --- | --- |
| 1 | C1-C2-C3-C4 143°; C6-C7-C8-O9 4°; C7-C8-C10-N11 -111°; C2 on C3 equatorial; C8 on C7 axial; S19 on C7 equatorial; C21 on C23 axial | 0.0 |
| 2 | C1-C2-C3-C4 117°; C6-C7-C8-O9 -85°; C7-C8-C10-N11 -58°; C2 on C3 axial; C8 on C7 equatorial; S19 on C7 axial; C21 on C23 equatorial | 0.5 |
| 3 | C1-C2-C3-C4 3°; C6-C7-C8-O9 -117°; C7-C8-C10-N11 -4°; C2 on C3 equatorial; C8 on C7 axial; S19 on C7 equatorial; C21 on C23 axial | 1.1 |
| 4 | C1-C2-C3-C4 5°; C6-C7-C8-O9 -27°; C7-C8-C10-N11 -122° | 1.7 |
| 5 | C1-C2-C3-C4 136°; C6-C7-C8-O9 -134°; C7-C8-C10-N11 -143°; C2 on C3 equatorial; C8 on C7 axial; S19 on C7 equatorial; C21 on C23 axial | 2.8 |

C=C[C@H]1CCC[C@@]2(C(=O)c3ncc4nnoc4n3)SC[C@@H](C)[C@H]12

| conformer | shape | relative energy (kJ/mol) |
| --- | --- | --- |
| 1 | C1-C2-C3-C4 106°; C6-C7-C8-O9 -104°; C7-C8-C10-N11 -47°; C2 on C3 equatorial; C8 on C7 axial; S19 on C7 equatorial; C21 on C23 equatorial | 0.0 |
| 2 | C1-C2-C3-C4 -23°; C6-C7-C8-O9 -108°; C7-C8-C10-N11 127°; C2 on C3 equatorial; C8 on C7 axial; S19 on C7 equatorial; C21 on C23 equatorial | 8.6 |
| 3 | C1-C2-C3-C4 -24°; C6-C7-C8-O9 -108°; C7-C8-C10-N11 -45°; C2 on C3 equatorial; C8 on C7 axial; S19 on C7 equatorial; C21 on C23 equatorial | 8.9 |
| 4 | C1-C2-C3-C4 115°; C6-C7-C8-O9 19°; C7-C8-C10-N11 -85°; C2 on C3 equatorial; C8 on C7 axial; S19 on C7 equatorial; C21 on C23 equatorial | 9.2 |

C=Cc1cscc1C(=O)O

| conformer | shape | relative energy (kJ/mol) |
| --- | --- | --- |
| 1 | C1-C2-C3-C4 29°; C6-C7-C8-O9 179°; C7-C8-O10-H16 180° | 0.0 |
| 2 | C1-C2-C3-C4 34°; C6-C7-C8-O9 2°; C7-C8-O10-H16 180° | 4.6 |
| 3 | C1-C2-C3-C4 -176°; C6-C7-C8-O9 -167°; C7-C8-O10-H16 -178° | 11.5 |
| 4 | C1-C2-C3-C4 -146°; C6-C7-C8-O9 24°; C7-C8-O10-H16 177° | 16.9 |
| 5 | C1-C2-C3-C4 49°; C6-C7-C8-O9 21°; C7-C8-O10-H16 4° | 22.3 |

NNC1(C(=O)C[C@H]2CCCCC[C@H](CNO)C2)CCCC1

| conformer | shape | relative energy (kJ/mol) |
| --- | --- | --- |
| 1 | H22-N1-N2-C3 -85°; N1-N2-C3-C4 63°; N2-C3-C4-O5 16°; C3-C4-C6-C7 -142°; C4-C6-C7-C8 -79° | 0.0 |
| 2 | H22-N1-N2-C3 -39°; N1-N2-C3-C4 59°; N2-C3-C4-O5 16°; C3-C4-C6-C7 -160°; C4-C6-C7-C8 66° | 2.2 |
| 3 | H22-N1-N2-C3 89°; N1-N2-C3-C4 -173°; N2-C3-C4-O5 -149°; C3-C4-C6-C7 71°; C4-C6-C7-C8 68° | 2.3 |
| 4 | H22-N1-N2-C3 -27°; N1-N2-C3-C4 59°; N2-C3-C4-O5 -89°; C3-C4-C6-C7 -149°; C4-C6-C7-C8 70°; hydrogen bond N1-H···O5 2.25 Å | 4.1 |
| 5 | H22-N1-N2-C3 -154°; N1-N2-C3-C4 -169°; N2-C3-C4-O5 57°; C3-C4-C6-C7 -76°; C4-C6-C7-C8 164°; hydrogen bond N15-H···O5 2.12 Å | 11.6 |

CC[C@H](C=O)C[C@H]1CO1

| conformer | shape | relative energy (kJ/mol) |
| --- | --- | --- |
| 1 | C1-C2-C3-C4 -170°; C2-C3-C4-O5 -129°; C2-C3-C6-C7 54°; C3-C6-C7-C8 -152° | 0.0 |
| 2 | C1-C2-C3-C4 69°; C2-C3-C4-O5 -126°; C2-C3-C6-C7 -58°; C3-C6-C7-C8 -135° | 2.6 |
| 3 | C1-C2-C3-C4 -68°; C2-C3-C4-O5 109°; C2-C3-C6-C7 179°; C3-C6-C7-C8 -147° | 4.6 |
| 4 | C1-C2-C3-C4 -167°; C2-C3-C4-O5 -119°; C2-C3-C6-C7 -172°; C3-C6-C7-C8 86° | 4.8 |
| 5 | C1-C2-C3-C4 66°; C2-C3-C4-O5 -123°; C2-C3-C6-C7 -167°; C3-C6-C7-C8 88° | 4.9 |